Calculated bond strengths (isolated molecules, 298.15 K, ±2 kJ/mol)

**CC(=O)Nc1cncc(N(C)C)c1**

bond	radicals formed	bond dissociation enthalpy (kJ/mol)
C-C	[CH3] (methyl radical) + CN(C)c1cncc(N[C]=O)c1	368.7
C-N	C[C]=O (acetyl radical) + CN(C)c1cncc([NH])c1	350.4
C-N	CC([NH])=O + CN(C)c1c[c]cnc1	461.5
C-N	CC(=O)Nc1c[c]cnc1 + C[N]C	399.7
C-N	C[N]c1cncc(NC(C)=O)c1 + [CH3] (methyl radical)	294.7
C-H	[CH2]C(=O)Nc1cncc(N(C)C)c1 + [H] (hydrogen atom)	409.5
N-H	CC(=O)[N]c1cncc(N(C)C)c1 + [H] (hydrogen atom)	404.5
C-H	CC(=O)Nc1[c]ncc(N(C)C)c1 + [H] (hydrogen atom)	446.9
C-H	CC(=O)Nc1cn[c]c(N(C)C)c1 + [H] (hydrogen atom)	441.6
C-H	[CH2]N(C)c1cncc(NC(C)=O)c1 + [H] (hydrogen atom)	378.6
C-H	CC(=O)Nc1[c]c(N(C)C)cnc1 + [H] (hydrogen atom)	465.8

**C=COCC=CC(C)C**

bond	radicals formed	bond dissociation enthalpy (kJ/mol)
C-O	[CH]=C (vinyl radical) + CC(C)C=CC[O]	422.9
C-O	C=C[O] + [CH2]C=CC(C)C	213.2
C-C	[CH2]OC=C + [CH]=CC(C)C	415.5
C-C	[CH]=CCOC=C + C[CH]C (isopropyl radical)	418.5
C-C	C=COCC=C[CH]C + [CH3] (methyl radical)	312.6
C-H	[CH]=COCC=CC(C)C + [H] (hydrogen atom)	471.9
C-H	C=[C]OCC=CC(C)C + [H] (hydrogen atom)	458.7
C-H	C=CO[CH]C=CC(C)C + [H] (hydrogen atom)	348.9
C-H	C=COC[C]=CC(C)C + [H] (hydrogen atom)	461.4
C-H	C=COCC=[C]C(C)C + [H] (hydrogen atom)	454.8
C-H	C=COCC=C[C](C)C + [H] (hydrogen atom)	348.0
C-H	[CH2]C(C)C=CCOC=C + [H] (hydrogen atom)	426.6

**CSc1cccc(C(=O)OCC(F)(F)F)c1**

bond	radicals formed	bond dissociation enthalpy (kJ/mol)
C-S	[CH3] (methyl radical) + O=C(OCC(F)(F)F)c1cccc([S])c1	288.1
C-S	C[S] + O=C(OCC(F)(F)F)c1c[c]ccc1	364.0
C-C	CSc1c[c]ccc1 + O=[C]OCC(F)(F)F	458.3
C-O	CSc1cccc([C]=O)c1 + [O]CC(F)(F)F	419.7
C-O	CSc1cccc(C([O])=O)c1 + [CH2]C(F)(F)F	368.0
C-C	[CH2]OC(=O)c1cccc(SC)c1 + F[C](F)F	402.5
C-F	CSc1cccc(C(=O)OC[C](F)F)c1 + [F] (fluorine atom)	530.8
C-H	[CH2]Sc1cccc(C(=O)OCC(F)(F)F)c1 + [H] (hydrogen atom)	395.7
C-H	CSc1[c]ccc(C(=O)OCC(F)(F)F)c1 + [H] (hydrogen atom)	474.7
C-H	CSc1c[c]cc(C(=O)OCC(F)(F)F)c1 + [H] (hydrogen atom)	473.2
C-H	CSc1cc[c]c(C(=O)OCC(F)(F)F)c1 + [H] (hydrogen atom)	479.8
C-H	CSc1cccc(C(=O)O[CH]C(F)(F)F)c1 + [H] (hydrogen atom)	416.6
C-H	CSc1[c]c(C(=O)OCC(F)(F)F)ccc1 + [H] (hydrogen atom)	473.8

**O=C(O)N([SiH3])c1ccc(C(F)(F)F)cc1**

bond	radicals formed	bond dissociation enthalpy (kJ/mol)
C-O	O=[C]N([SiH3])c1ccc(C(F)(F)F)cc1 + [OH] (hydroxyl radical)	454.6
C-N	O=[C]O + FC(F)(F)c1ccc([N][SiH3])cc1	380.4
N-Si	O=C(O)[N]c1ccc(C(F)(F)F)cc1 + [SiH3]	403.0
C-N	O=C(O)[N][SiH3] + FC(F)(F)c1cc[c]cc1	454.2
C-C	O=C(O)N([SiH3])c1cc[c]cc1 + F[C](F)F	463.2
C-F	O=C(O)N([SiH3])c1ccc([C](F)F)cc1 + [F] (fluorine atom)	498.1
O-H	[O]C(=O)N([SiH3])c1ccc(C(F)(F)F)cc1 + [H] (hydrogen atom)	458.1
Si-H	O=C(O)N([SiH2])c1ccc(C(F)(F)F)cc1 + [H] (hydrogen atom)	387.2
C-H	O=C(O)N([SiH3])c1[c]cc(C(F)(F)F)cc1 + [H] (hydrogen atom)	476.7
C-H	O=C(O)N([SiH3])c1c[c]c(C(F)(F)F)cc1 + [H] (hydrogen atom)	478.0

**O=C(O)c1ccccc1NCc1nccnn1**

bond	radicals formed	bond dissociation enthalpy (kJ/mol)
C-O	O=[C]c1ccccc1NCc1nccnn1 + [OH] (hydroxyl radical)	455.4
C-C	O=[C]O + [c]1ccccc1NCc1nccnn1	462.7
C-N	O=C(O)c1[c]cccc1 + [NH]Cc1nccnn1	441.9
C-N	[NH]c1ccccc1C(=O)O + [CH2]c1nccnn1	274.1
C-C	[CH2]Nc1ccccc1C(=O)O + [c]1nccnn1	391.5
O-H	[O]C(=O)c1ccccc1NCc1nccnn1 + [H] (hydrogen atom)	462.0
C-H	O=C(O)c1[c]cccc1NCc1nccnn1 + [H] (hydrogen atom)	473.2
C-H	O=C(O)c1c[c]ccc1NCc1nccnn1 + [H] (hydrogen atom)	477.8
C-H	O=C(O)c1cc[c]cc1NCc1nccnn1 + [H] (hydrogen atom)	470.1
C-H	O=C(O)c1ccc[c]c1NCc1nccnn1 + [H] (hydrogen atom)	473.6
N-H	O=C(O)c1ccccc1[N]Cc1nccnn1 + [H] (hydrogen atom)	416.4
C-H	O=C(O)c1ccccc1N[CH]c1nccnn1 + [H] (hydrogen atom)	319.9
C-H	O=C(O)c1ccccc1NCc1n[c]cnn1 + [H] (hydrogen atom)	440.0
C-H	O=C(O)c1ccccc1NCc1nc[c]nn1 + [H] (hydrogen atom)	457.0

**C#CC=NOC(=O)CC#C**

bond	radicals formed	bond dissociation enthalpy (kJ/mol)
C-C	[C]#C + [CH]=NOC(=O)CC#C	542.9
N-O	C#CC=[N] + C#CCC([O])=O	219.1
C-O	C#CC=N[O] + C#CC[C]=O	298.6
C-C	C#CC=NO[C]=O + C#C[CH2]	325.4
C-C	C#CC=NOC([CH2])=O + [C]#C	494.8
C-H	[C]#CC=NOC(=O)CC#C + [H] (hydrogen atom)	559.9
C-H	C#C[C]=NOC(=O)CC#C + [H] (hydrogen atom)	420.0
C-H	C#C[CH]C(=O)ON=CC#C + [H] (hydrogen atom)	357.9
C-H	[C]#CCC(=O)ON=CC#C + [H] (hydrogen atom)	559.9